## Reaction thermochemistry (computed, gas phase, 298.15 K, from a machine-learned potential, ±2 kJ/mol)

reaction	heat of reaction (kJ/mol)	ΔG (kJ/mol)
O=C(CCO)NO + methane, C ⇌ CCC(=O)NO + methanol, CO	32	21
O=C(CCO)NO + chlorine, ClCl ⇌ O=C(NO)C(Cl)CO + hydrogen chloride, Cl	-118	-116
CCCC(=O)Br + methane, C ⇌ CC(=O)Br + propane, CCC	14	7
CCCC(=O)Br + chlorine, ClCl ⇌ O=C(Br)CCCCl + hydrogen chloride, Cl	-120	-115
CC(CC#N)CC(=O)O + chlorine, ClCl ⇌ CC(Cl)(CC#N)CC(=O)O + hydrogen chloride, Cl	-123	-119
CC(CC#N)CC(=O)O ⇌ CC(C)CC#N + carbon dioxide, O=C=O	-26	-71